# Tautomeric equilibria, calculated (gas phase, 298.15 K, ±0.5 to 1 kcal/mol)

| tautomer A | tautomer B | ΔH (A to B) (kcal/mol) | ΔG (A to B) (kcal/mol) | B at equilibrium (%) |
| --- | --- | --- | --- | --- |
| O=S(=O)(COC(F)(F)F)c1nnc(C(F)CCc2cccnc2)[nH]1 | O=S(=O)(COC(F)(F)F)c1n[nH]c(C(F)CCc2cccnc2)n1 | -7.9 | -6.6 | >99 |
| O=S(=O)(COC(F)(F)F)c1nc(C(F)CCc2cccnc2)n[nH]1 | O=S(=O)(COC(F)(F)F)c1n[nH]c(C(F)CCc2cccnc2)n1 | -2.0 | -1.9 | 96 |
| C(=C1Nc2ccccc2N1)c1ccccc1 | c1ccc(Cc2nc3ccccc3[nH]2)cc1 | -16.1 | -15.8 | >99 |
| N#CNC(O)=C1CCCC1O | N#CNC(=O)C1CCCC1O | -18.5 | -18.1 | >99 |
| N#CN=C(O)C1CCCC1O | N#CNC(=O)C1CCCC1O | -6.6 | -6.6 | >99 |
| C=C(O)Cc1ccc(OC)cc1 | COc1ccc(C=C(C)O)cc1 | -4.1 | -4.1 | >99 |
| COc1ccc(CC(C)=O)cc1 | COc1ccc(C=C(C)O)cc1 | 7.2 | 7.9 | <1 |
| NCC1=CC(C(=O)O)=CC(=S)C1 | NCc1cc(S)cc(C(=O)O)c1 | -24.3 | -24.3 | >99 |
| CN=C1C=CC(C(=O)c2cnco2)=CC1 | CNc1ccc(C(=O)c2cnco2)cc1 | -26.1 | -25.9 | >99 |
| CN=C1C=CC(=C(O)c2cnco2)C=C1 | CNc1ccc(C(=O)c2cnco2)cc1 | -25.4 | -25.4 | >99 |
| CN=C1C=CC(C(=O)c2cnco2)C=C1 | CNc1ccc(C(=O)c2cnco2)cc1 | -28.7 | -28.4 | >99 |